Reaction thermochemistry, computed (gas phase, 298.15 K, ±0.9 kcal/mol)

reaction: type | ΔH (kcal/mol)
- CC(C)CC(C(=O)NCC(N)=O)C(C)C + ClCl -> CC(C)C(Cl)C(C(=O)NCC(N)=O)C(C)C + Cl: chlorination of a saturated carbon | -29.9